Geometry and vibrations (computed, gas phase, Å, at the energy minimum):

C/N=C(\O)CC(F)(F)F, C4H6F3NO:

Harmonic vibrations (cm^-1): 46, 68, 74, 152, 256, 276, 329, 341, 411, 439, 529, 543, 605, 655, 742, 856, 885, 939, 1044, 1101, 1115, 1164, 1198, 1257, 1279, 1310, 1360, 1401, 1444, 1470, 1496, 1512, 1777, 3034, 3077, 3099, 3145, 3165, 3827
Zero-point energy: 284 kJ/mol
Entropy at 298.15 K (vibrations below 60 cm^-1 counted as 60): 400.9 J/(mol K)
Rotational constants (GHz): 3.520, 0.929, 0.868

15
C/N=C(\O)CC(F)(F)F
H -0.90 0.43 -1.57
C 0.22 0.33 -0.01
N 1.37 0.34 0.51
C -0.99 0.08 0.84
H 2.49 -0.01 -1.25
O 0.02 0.60 -1.33
C 2.49 0.63 -0.37
C -1.85 -1.07 0.37
H -1.63 0.96 0.87
F -2.37 -0.82 -0.85
F -2.87 -1.27 1.20
H -0.65 -0.14 1.85
H 2.44 1.67 -0.72
H 3.41 0.49 0.18
F -1.16 -2.21 0.28

C/N=C(/O)Cc1ccc(N)cc1, C9H12N2O:

Harmonic vibrations (cm^-1): 12, 43, 62, 78, 158, 239, 266, 271, 315, 372, 397, 416, 440, 460, 512, 564, 603, 634, 652, 679, 727, 798, 829, 836, 858, 876, 937, 957, 975, 1035, 1066, 1092, 1127, 1139, 1145, 1166, 1201, 1228, 1284, 1305, 1317, 1344, 1360, 1402, 1446, 1473, 1488, 1494, 1521, 1559, 1634, 1657, 1676, 1757, 3016, 3070, 3081, 3121, 3123, 3166, 3171, 3183, 3189, 3565, 3667, 3762
Zero-point energy: 526 kJ/mol
Entropy at 298.15 K (vibrations below 60 cm^-1 counted as 60): 451.0 J/(mol K)
Rotational constants (GHz): 1.928, 0.524, 0.463

24
C/N=C(/O)Cc1ccc(N)cc1
H 2.33 0.14 -0.79
N 0.60 1.10 -2.71
C -0.27 0.31 2.23
C 0.64 0.33 1.18
C 1.51 -0.52 -1.03
N -2.23 -0.66 3.30
C -1.46 -1.47 1.15
C 0.96 2.24 -1.89
H 1.86 2.08 -1.29
H -2.30 0.20 3.82
H -0.16 1.00 3.06
C 0.85 -0.07 -2.31
H -2.28 -2.18 1.13
H 0.00 -0.73 -3.83
H -0.66 -2.14 -0.72
H 1.92 -1.52 -1.21
H -3.13 -1.02 3.07
C -0.54 -1.45 0.11
H 1.46 1.04 1.21
O 0.45 -1.12 -3.07
H 1.13 3.10 -2.54
C 0.52 -0.55 0.11
H 0.14 2.49 -1.22
C -1.34 -0.59 2.23

C/N=C(\O)Cc1ccc(N)cc1, C9H12N2O:

Harmonic vibrations (cm^-1): 24, 39, 66, 81, 163, 227, 261, 284, 300, 347, 376, 404, 416, 468, 503, 530, 603, 617, 653, 686, 734, 804, 833, 837, 861, 874, 939, 958, 977, 1034, 1050, 1092, 1112, 1144, 1157, 1184, 1200, 1230, 1248, 1306, 1316, 1336, 1356, 1365, 1442, 1470, 1478, 1495, 1511, 1559, 1632, 1658, 1676, 1772, 3026, 3046, 3090, 3121, 3134, 3166, 3169, 3182, 3185, 3571, 3674, 3773
Zero-point energy: 525 kJ/mol
Entropy at 298.15 K (vibrations below 60 cm^-1 counted as 60): 452.1 J/(mol K)
Rotational constants (GHz): 2.576, 0.437, 0.417

24
C/N=C(\O)Cc1ccc(N)cc1
C 0.89 -0.28 -4.13
H 1.56 0.68 -0.74
C -1.21 -0.06 0.33
O 1.55 0.47 -1.68
H 0.46 -0.71 -5.03
C -1.06 0.97 2.52
H 0.74 0.55 3.60
N -1.59 1.82 3.49
C 0.73 -0.43 1.68
C 0.19 0.38 2.68
H -0.03 -2.33 -0.88
C 0.89 -0.71 -1.85
H -1.24 1.66 4.42
C 0.63 -1.51 -0.60
H 1.57 -1.94 -0.26
H 1.69 -0.88 1.84
C 0.04 -0.66 0.50
H -1.76 -0.23 -0.58
H 1.97 -0.21 -4.26
H -2.59 1.90 3.47
C -1.76 0.74 1.32
H -2.73 1.20 1.18
H 0.51 0.73 -4.00
N 0.56 -1.13 -3.00

C/N=C(/O)Cc1ccccc1, C9H11NO:

Harmonic vibrations (cm^-1): 12, 31, 86, 96, 214, 265, 272, 362, 410, 452, 483, 490, 573, 608, 628, 693, 712, 751, 840, 859, 864, 927, 949, 989, 1006, 1019, 1051, 1065, 1098, 1132, 1141, 1164, 1175, 1201, 1224, 1285, 1316, 1336, 1366, 1399, 1448, 1488, 1490, 1496, 1520, 1534, 1634, 1653, 1761, 3021, 3075, 3089, 3117, 3129, 3173, 3180, 3189, 3198, 3208, 3761
Zero-point energy: 483 kJ/mol
Entropy at 298.15 K (vibrations below 60 cm^-1 counted as 60): 421.3 J/(mol K)
Rotational constants (GHz): 2.025, 0.745, 0.614

22
C/N=C(/O)Cc1ccccc1
C -0.14 0.51 -0.59
H 2.42 -0.89 2.97
H 1.78 0.53 -1.56
C -0.89 -0.18 -1.54
H -0.22 1.84 1.09
O 1.97 -1.83 -1.18
C -0.80 1.30 0.34
H 2.18 -2.69 -0.81
H -2.84 -0.60 -2.31
C 1.69 -0.65 2.21
H -0.38 -0.81 -2.26
N 1.93 -1.48 1.04
H 1.73 0.42 2.01
C 1.37 0.37 -0.56
H -2.68 2.04 1.06
C -2.92 0.73 -0.63
C 1.78 -1.01 -0.12
H 0.70 -0.88 2.62
C -2.18 1.42 0.33
C -2.27 -0.07 -1.56
H -4.00 0.82 -0.64
H 1.79 1.12 0.11